**Acidities of CCCOC(=O)C=CB(O)O (computed, isolated molecules, 298.15 K, ±0.5 kcal/mol)**

{"ion_formed": "CCCOC(=O)C=CB([O-])O", "atom": "O", "deprotonation_enthalpy_kcal_per_mol": 353.8}